# Computed tautomeric equilibria (isolated molecules, 298.15 K, machine-learned potential, ±0.03 eV)

tautomer A: tautomer B; ΔH (A to B) (eV); ΔG (A to B) (eV); B at equilibrium (%)
- N=C(O)C(NCOCCl)C1=CNC(=CCO)N1: NC(=O)C(NCOCCl)c1c[nH]c(CCO)n1; -1.797; -1.796; >99
- NC(=O)C(NCOCCl)c1cnc(CCO)[nH]1: NC(=O)C(NCOCCl)c1c[nH]c(CCO)n1; -0.042; -0.068; 93
- N=C(O)C(NCOCCl)c1cnc(CCO)[nH]1: NC(=O)C(NCOCCl)c1c[nH]c(CCO)n1; -0.734; -0.761; >99
- NC(O)=C(NCOCCl)c1c[nH]c(CCO)n1: NC(=O)C(NCOCCl)c1c[nH]c(CCO)n1; -0.588; -0.626; >99